Isomers of C12H17N3O4S, calculated (gas phase, 298.15 K, ±1.3 kJ/mol)

isomer	ΔH relative to the lowest isomer listed (kJ/mol)
CC(C)Oc1cc(O)nc(NC(=O)[C@@]2([C@@H](C)O)CS2)n1	0.0
CC(C)Oc1cc(O)nc(NC(=O)[C@@]2([C@H](C)O)CS2)n1	3.1